# Computed conformers (gas phase, atoms numbered as in the SMILES, hydrogens last, from a machine-learned potential, ±0.4 kJ/mol)

## C[C@H]1CCC[C@H]2CCO[C@H]21

conformer	shape	relative energy (kJ/mol)
1	C1 on C2 equatorial; C7 on C6 equatorial; O9 on C10 axial	0.00
2	C1 on C2 axial; C7 on C6 axial; O9 on C10 equatorial	18.41
3	differs in other angles	27.56

## C[C@H]1CCC[C@H]2CCO[C@@H]21

conformer	shape	relative energy (kJ/mol)
1	C1 on C2 equatorial; C7 on C6 equatorial; O9 on C10 equatorial	0.00
2	differs in other angles	24.84

## O=C(NCc1ccccc1)OCCl

conformer	shape	relative energy (kJ/mol)
1	O1-C2-N3-C4 -10°; C2-N3-C4-C5 -90°; N3-C4-C5-C6 -104°; O1-C2-O11-C12 -8°; C2-O11-C12-Cl13 -86°	0.00
2	O1-C2-N3-C4 -9°; C2-N3-C4-C5 -90°; N3-C4-C5-C6 71°; O1-C2-O11-C12 0°; C2-O11-C12-Cl13 -180°	8.65
3	O1-C2-N3-C4 -11°; C2-N3-C4-C5 -87°; N3-C4-C5-C6 -99°; O1-C2-O11-C12 0°; C2-O11-C12-Cl13 178°	8.67
4	O1-C2-N3-C4 172°; C2-N3-C4-C5 -75°; N3-C4-C5-C6 -74°; O1-C2-O11-C12 7°; C2-O11-C12-Cl13 88°	9.41

## CC(=O)NCC(=O)CP(=O)(O)O

conformer	shape	relative energy (kJ/mol)
1	C1-C2-N4-C5 173°; C2-N4-C5-C6 -64°; N4-C5-C6-O7 -24°; C5-C6-C8-P9 -61°; C6-C8-P9-O10 80°; hydrogen bond O12-H···O3 1.72 Å	0.00
2	C1-C2-N4-C5 170°; C2-N4-C5-C6 -69°; N4-C5-C6-O7 -26°; C5-C6-C8-P9 -87°; C6-C8-P9-O10 177°; hydrogen bond O11-H···O3 1.69 Å	4.13
3	C1-C2-N4-C5 168°; C2-N4-C5-C6 -108°; N4-C5-C6-O7 -69°; C5-C6-C8-P9 -61°; C6-C8-P9-O10 -41°; hydrogen bond O11-H···O3 1.66 Å	5.72
4	C1-C2-N4-C5 -177°; C2-N4-C5-C6 172°; N4-C5-C6-O7 2°; C5-C6-C8-P9 -133°; C6-C8-P9-O10 178°; hydrogen bond O11-H···O7 1.93 Å	18.97
5	C1-C2-N4-C5 178°; C2-N4-C5-C6 -164°; N4-C5-C6-O7 -3°; C5-C6-C8-P9 130°; C6-C8-P9-O10 -67°; hydrogen bond O11-H···O7 1.97 Å	19.26

## CS[C@H]1CC[C@H](OC(F)(F)F)CN1

conformer	shape	relative energy (kJ/mol)
1	C1-S2-C3-C4 171°; C5-C6-O7-C8 136°; C6-O7-C8-F9 57°; S2 on C3 equatorial; O7 on C6 equatorial	0.00
2	C1-S2-C3-C4 176°; C5-C6-O7-C8 66°; C6-O7-C8-F9 -79°; S2 on C3 axial; O7 on C6 axial	1.86
3	C1-S2-C3-C4 176°; C5-C6-O7-C8 178°; C6-O7-C8-F9 -40°; S2 on C3 axial; O7 on C6 axial	2.00
4	C1-S2-C3-C4 -59°; C5-C6-O7-C8 69°; C6-O7-C8-F9 43°; S2 on C3 equatorial; O7 on C6 equatorial	2.73
5	C1-S2-C3-C4 81°; C5-C6-O7-C8 106°; C6-O7-C8-F9 -57°; S2 on C3 equatorial; O7 on C6 equatorial	5.22

## CS[C@H]1CC[C@@H](OC(F)(F)F)CN1

conformer	shape	relative energy (kJ/mol)
1	C1-S2-C3-C4 173°; C5-C6-O7-C8 -104°; C6-O7-C8-F9 58°; S2 on C3 equatorial; O7 on C6 axial	0.00
2	C1-S2-C3-C4 179°; C5-C6-O7-C8 -71°; C6-O7-C8-F9 -45°; S2 on C3 axial; O7 on C6 equatorial	2.27
3	C1-S2-C3-C4 76°; C5-C6-O7-C8 -72°; C6-O7-C8-F9 75°; S2 on C3 axial; O7 on C6 equatorial	6.28
4	C1-S2-C3-C4 50°; C5-C6-O7-C8 -107°; C6-O7-C8-F9 -63°; S2 on C3 equatorial; O7 on C6 axial	11.76
5	C1-S2-C3-C4 -62°; C5-C6-O7-C8 -103°; C6-O7-C8-F9 58°; S2 on C3 equatorial; O7 on C6 axial	12.59